## Conformers (calculated, isolated molecules, atoms numbered as in the SMILES, hydrogens last, ±0.1 kcal/mol)

### CN(C)C(=O)CCC(=O)C(C)(C)C

conformer: shape | energy above the lowest (kcal/mol)
1: C1-N2-C4-O5 -173°; N2-C4-C6-C7 -171°; C4-C6-C7-C8 66°; C6-C7-C8-O9 23°; C7-C8-C10-C11 -46° | 0.00
2: C1-N2-C4-O5 2°; N2-C4-C6-C7 -175°; C4-C6-C7-C8 69°; C6-C7-C8-O9 25°; C7-C8-C10-C11 -166° | 0.17
3: C1-N2-C4-O5 173°; N2-C4-C6-C7 171°; C4-C6-C7-C8 -66°; C6-C7-C8-O9 -20°; C7-C8-C10-C11 107° | 1.16
4: C1-N2-C4-O5 -171°; N2-C4-C6-C7 -180°; C4-C6-C7-C8 -180°; C6-C7-C8-O9 -8°; C7-C8-C10-C11 -76° | 1.71

### CN(C)C(=O)CCC(=O)C1CC1

1: C1-N2-C4-O5 -7°; N2-C4-C6-C7 -172°; C4-C6-C7-C8 68°; C6-C7-C8-O9 19°; C7-C8-C10-C11 -154° | 0.00
2: C1-N2-C4-O5 -168°; N2-C4-C6-C7 -138°; C4-C6-C7-C8 67°; C6-C7-C8-O9 3°; C7-C8-C10-C11 -147° | 0.08
3: C1-N2-C4-O5 3°; N2-C4-C6-C7 173°; C4-C6-C7-C8 -70°; C6-C7-C8-O9 -19°; C7-C8-C10-C11 -144° | 0.08
4: C1-N2-C4-O5 -6°; N2-C4-C6-C7 179°; C4-C6-C7-C8 179°; C6-C7-C8-O9 0°; C7-C8-C10-C11 -147° | 0.58
5: C1-N2-C4-O5 177°; N2-C4-C6-C7 -87°; C4-C6-C7-C8 178°; C6-C7-C8-O9 -6°; C7-C8-C10-C11 -149° | 2.45